**Computed isomers (gas phase, 298.15 K)**

**C16H21N3OS (±0.04 eV)**

isomer: relative enthalpy (eV)
- C#Cc1ccc([C@H](C)[C@H]2C[C@@H](SC)CCN2)nc1/C=N\O: 3.140
- C#C[C@H]1[C@H]2CCN[C@H]2CC[C@@H]1SCc1cnncc1CO: 2.972
- Sc1c[nH]c(C#CO[C@]23CCC[C@@H]2[C@H]2CCN[C@H]2CN3)c1: 2.333
- OCNC1(Sc2ncc3ccccc3n2)CCCCCC1: 0.000

**C8H12F3N (±0.01 eV)**

- C=C[C@H]1CNC[C@H](C(F)(F)F)C1: 0.052
- C=C[C@H]1CNC[C@@H](C(F)(F)F)C1: 0.000

**C7H14N2O2 (±0.009 eV)**

- CN(C)[C@H]1CCC[C@H]1ON=O: 0.032
- CN(C)[C@H]1CCC[C@@H]1ON=O: 0.000

**C14H27NO (±0.011 eV)**

- CCO[C@H]1CC[C@@H](N)[C@]2(C(C)(C)C)CC[C@@H]12: 0.838
- CCO[C@H]1CC[C@H](N)[C@]2(C(C)(C)C)CC[C@@H]12: 0.707
- CCO[C@H]1CC[C@@H](N)[C@]2(C(C)(C)C)CC[C@H]12: 0.064
- CCO[C@H]1CC[C@H](N)[C@]2(C(C)(C)C)CC[C@H]12: 0.000

**C14H16O2 (±0.03 eV)**

- COc1ccc([C@@H]2C=C[C@H](OC)C=C2)cc1: 2.313
- C=C/C=C(\Cc1ccccc1)C(=O)COC: 2.071
- O=C(O)C[C@H]1CCC=C[C@@H]1c1ccccc1: 0.000

**C14H24N2OS (±0.012 eV)**

- C1CO[C@H]2CC[C@H](S[C@H]3C[C@H]4CNN[C@@H]43)C[C@@H]2C1: 1.154
- C1CO[C@H]2CC[C@H](S[C@@H]3C[C@@H]4CNN[C@H]43)C[C@@H]2C1: 1.136
- C1CO[C@H]2CC[C@H](S[C@@H]3C[C@H]4CNN[C@H]43)C[C@H]2C1: 0.243
- C1CO[C@H]2CC[C@H](S[C@@H]3C[C@H]4CNN[C@H]43)C[C@@H]2C1: 0.000